Computed acidities (isolated molecules, 298.15 K, machine-learned potential, ±0.5 kcal/mol)

CCC(C)N:

ion formed	atom	deprotonation enthalpy (kcal/mol)
CCC(C)[NH-]	N	394.2

CC(=O)Oc1cccc(Cl)c1:

ion formed	atom	deprotonation enthalpy (kcal/mol)
[CH2-]C(=O)Oc1cccc(Cl)c1	C	357.4

CC(=O)NCC=CCC(C)C:

ion formed	atom	deprotonation enthalpy (kcal/mol)
CC(=O)[N-]CC=CCC(C)C	N	358.0
[CH2-]C(=O)NCC=CCC(C)C	C	374.5